Enthalpies of homolysis, computed (isolated molecules, 298.15 K, ±1.8 kJ/mol)

**CN1CCC(N)C1**

bond: radicals formed; enthalpy of homolysis (kJ/mol)
- C-N: [CH3] + NC1CC[N]C1; 324.4
- C-N: CN1C[CH]CC1 + [NH2]; 355.4
- C-H: [CH2]N1CCC(N)C1 + [H]; 388.1
- C-H: CN1[CH]CC(N)C1 + [H]; 381.4
- C-H: CN1C[CH]C(N)C1 + [H]; 412.6
- C-H: CN1CC[C](N)C1 + [H]; 385.0
- N-H: CN1CCC([NH])C1 + [H]; 417.7
- C-H: CN1[CH]C(N)CC1 + [H]; 381.7

**CN1CCC(O)C1**

- C-N: [CH3] + OC1CC[N]C1; 329.3
- C-O: CN1C[CH]CC1 + [OH]; 397.7
- C-H: [CH2]N1CCC(O)C1 + [H]; 393.5
- C-H: CN1[CH]CC(O)C1 + [H]; 382.2
- C-H: CN1C[CH]C(O)C1 + [H]; 412.3
- C-H: CN1CC[C](O)C1 + [H]; 403.3
- O-H: CN1CCC([O])C1 + [H]; 441.8
- C-H: CN1[CH]C(O)CC1 + [H]; 385.4

**CN1CCC(S)C1**

- C-N: [CH3] + SC1CC[N]C1; 325.4
- C-S: CN1C[CH]CC1 + [SH]; 304.1
- C-H: [CH2]N1CCC(S)C1 + [H]; 387.8
- C-H: CN1[CH]CC(S)C1 + [H]; 379.7
- C-H: CN1C[CH]C(S)C1 + [H]; 402.5
- C-H: CN1CC[C](S)C1 + [H]; 386.8
- S-H: CN1CCC([S])C1 + [H]; 365.8
- C-H: CN1[CH]C(S)CC1 + [H]; 377.9

**CN1CCCC1**

- C-N: [CH3] + C1CC[N]C1; 323.2
- C-H: [CH2]N1CCCC1 + [H]; 388.8
- C-H: CN1[CH]CCC1 + [H]; 380.5
- C-H: CN1C[CH]CC1 + [H]; 408.5

**COC(=O)C1CCNC1**

- C-O: [CH3] + [O]C(=O)C1CCNC1; 363.0
- C-O: C[O] + O=[C]C1CCNC1; 417.7
- C-C: CO[C]=O + [CH]1CCNC1; 381.7
- C-H: [CH2]OC(=O)C1CCNC1 + [H]; 415.9
- C-H: COC(=O)[C]1CCNC1 + [H]; 376.4
- C-H: COC(=O)C1[CH]CNC1 + [H]; 412.1
- C-H: COC(=O)C1C[CH]NC1 + [H]; 381.9
- N-H: COC(=O)C1CC[N]C1 + [H]; 384.5
- C-H: COC(=O)C1[CH]NCC1 + [H]; 376.3

**COC(=O)N1CCCC1**

- C-O: [CH3] + [O]C(=O)N1CCCC1; 359.7
- C-O: C[O] + O=[C]N1CCCC1; 413.9
- C-N: CO[C]=O + C1CC[N]C1; 402.6
- C-H: [CH2]OC(=O)N1CCCC1 + [H]; 413.8
- C-H: COC(=O)N1[CH]CCC1 + [H]; 385.9
- C-H: COC(=O)N1C[CH]CC1 + [H]; 414.0